Calculated proton affinities (gas phase, 298.15 K, machine-learned potential, ±2 kJ/mol):

CC(=O)c1ccc(N)o1

| ion formed | atom | proton affinity (kJ/mol) |
| --- | --- | --- |
| CC(=O)c1ccc([NH3+])o1 | N | 826 |

CC(=O)c1ccc(N=[N+]=[N-])o1

| ion formed | atom | proton affinity (kJ/mol) |
| --- | --- | --- |
| CC(=[OH+])c1ccc(N=[N+]=[N-])o1 | O | 891 |

CC(=O)c1ccc(S(C)(=O)=O)o1

| ion formed | atom | proton affinity (kJ/mol) |
| --- | --- | --- |
| CC(=[OH+])c1ccc(S(C)(=O)=O)o1 | O | 837 |
| CC(=O)c1ccc(S(C)(=O)=[OH+])o1 | O | 800 |